Reaction energies (computed, gas phase, 298.15 K, ±0.02 eV)

{"reaction": "CC(C)CC(N=O)S(C)(=O)=O + methane, C = propane, CCC + CCC(N=O)S(C)(=O)=O", "type": "exchange of groups with methane", "delta_h_ev": 0.176, "delta_g_ev": 0.090}
{"reaction": "CC(C)CC(N=O)S(C)(=O)=O + chlorine, ClCl = CC(C)CC(N=O)S(=O)(=O)CCl + hydrogen chloride, Cl", "type": "chlorination of a saturated carbon", "delta_h_ev": -0.900, "delta_g_ev": -0.861}
{"reaction": "CC(C)CC(N=O)S(C)(=O)=O + chlorine, ClCl = CC(CCl)CC(N=O)S(C)(=O)=O + hydrogen chloride, Cl", "type": "chlorination of a saturated carbon", "delta_h_ev": -1.208, "delta_g_ev": -1.158}
{"reaction": "C1=CC1C1CC1 + hydrogen bromide, Br = BrC1CC1C1CC1", "type": "addition of hydrogen bromide to the C=C bond", "delta_h_ev": -1.746, "delta_g_ev": -1.262}
{"reaction": "C1=CC1C1CC1 + chlorine, ClCl = ClC1CC1C1C=C1 + hydrogen chloride, Cl", "type": "chlorination of a saturated carbon", "delta_h_ev": -1.245, "delta_g_ev": -1.226}
{"reaction": "C1=CC1C1CC1 + bromine, BrBr = BrC1C(Br)C1C1CC1", "type": "addition of bromine to the C=C bond", "delta_h_ev": -2.135, "delta_g_ev": -1.639}
{"reaction": "C1=CC1C1CC1 + hydrogen chloride, Cl = ClC1CC1C1CC1", "type": "addition of hydrogen chloride to the C=C bond", "delta_h_ev": -1.669, "delta_g_ev": -1.188}
{"reaction": "C1=CC1C1CC1 + chlorine, ClCl = ClC1(C2CC2)C=C1 + hydrogen chloride, Cl", "type": "chlorination of a saturated carbon", "delta_h_ev": -1.514, "delta_g_ev": -1.483}
{"reaction": "C1=CC1C1CC1 + hydrogen, [H][H] = CCCC1C=C1", "type": "opening of the three-membered ring with hydrogen", "delta_h_ev": -1.556, "delta_g_ev": -1.226}
{"reaction": "C1=CC1C1CC1 + hydrogen, [H][H] = CC(C)C1C=C1", "type": "opening of the three-membered ring with hydrogen", "delta_h_ev": -1.639, "delta_g_ev": -1.297}
{"reaction": "C1=CC1C1CC1 + water, O = OC1CC1C1CC1", "type": "addition of water to the C=C bond", "delta_h_ev": -1.451, "delta_g_ev": -0.947}
{"reaction": "NNc1cnnnc1S + nitric acid, O[N+](=O)[O-] = NNc1c(S)nnnc1[N+](=O)[O-] + water, O", "type": "nitration of the aromatic ring with nitric acid", "delta_h_ev": -0.930, "delta_g_ev": -0.854}
{"reaction": "NNc1cnnnc1S + chlorine, ClCl = NNc1c(S)nnnc1Cl + hydrogen chloride, Cl", "type": "chlorination of the aromatic ring", "delta_h_ev": -1.201, "delta_g_ev": -1.165}